# Bond dissociation enthalpies, computed (isolated molecules, 298.15 K, from a machine-learned potential, ±1.9 kJ/mol)

## CCNC(=O)OCO

bond: radicals formed; bond dissociation enthalpy (kJ/mol)
C-C: [CH3] + [CH2]NC(=O)OCO; 353.3
C-H: C[CH]NC(=O)OCO + [H]; 391.9
C-O: CCNC([O])=O + [CH2]O; 392.9
C-N: [CH2]C + [NH]C(=O)OCO; 407.8
C-H: CCNC(=O)O[CH]O + [H]; 409.6
C-O: CCN[C]=O + [O]CO; 416.0
C-O: [CH2]OC(=O)NCC + [OH]; 424.1
C-H: [CH2]CNC(=O)OCO + [H]; 428.5
C-N: CC[NH] + O=[C]OCO; 434.0
O-H: CCNC(=O)OC[O] + [H]; 450.0
N-H: CC[N]C(=O)OCO + [H]; 458.0

## CCOC(=O)NC

C-O: [CH2]C + CNC([O])=O; 373.6
C-C: [CH3] + [CH2]OC(=O)NC; 376.2
C-H: [CH2]NC(=O)OCC + [H]; 392.9
C-N: CCOC([NH])=O + [CH3]; 396.3
C-H: C[CH]OC(=O)NC + [H]; 408.4
C-O: CC[O] + CN[C]=O; 415.5
C-N: CCO[C]=O + C[NH]; 422.9
C-H: [CH2]COC(=O)NC + [H]; 430.5
N-H: CCOC(=O)[N]C + [H]; 448.4

## CCOC(=O)NCBr

C-Br: [CH2]NC(=O)OCC + [Br]; 273.7
C-C: [CH3] + [CH2]OC(=O)NCBr; 380.2
C-O: [CH2]C + [O]C(=O)NCBr; 383.3
C-N: CCOC([NH])=O + [CH2]Br; 404.5
C-H: CCOC(=O)N[CH]Br + [H]; 404.6
C-H: C[CH]OC(=O)NCBr + [H]; 416.1
C-O: CC[O] + O=[C]NCBr; 425.5
C-N: CCO[C]=O + [NH]CBr; 426.0
C-H: [CH2]COC(=O)NCBr + [H]; 430.8
N-H: CCOC(=O)[N]CBr + [H]; 457.8

## CCOC(=O)NCCN

C-C: [CH2]NC(=O)OCC + [CH2]N; 325.2
C-N: [CH2]CNC(=O)OCC + [NH2]; 366.8
C-O: [CH2]C + NCCNC([O])=O; 370.7
C-C: [CH3] + [CH2]OC(=O)NCCN; 375.0
C-H: CCOC(=O)NC[CH]N + [H]; 382.5
C-H: CCOC(=O)N[CH]CN + [H]; 397.3
C-H: C[CH]OC(=O)NCCN + [H]; 407.4
C-N: CCOC([NH])=O + [CH2]CN; 409.1
C-O: CC[O] + NCCN[C]=O; 413.7
N-H: CCOC(=O)NCC[NH] + [H]; 417.3
C-N: CCO[C]=O + [NH]CCN; 424.9
C-H: [CH2]COC(=O)NCCN + [H]; 429.9
N-H: CCOC(=O)[N]CCN + [H]; 452.4

## CCOC(=O)NCCO

C-C: [CH2]NC(=O)OCC + [CH2]O; 344.4
C-O: [CH2]C + [O]C(=O)NCCO; 376.2
C-C: [CH3] + [CH2]OC(=O)NCCO; 379.1
C-H: CCOC(=O)NC[CH]O + [H]; 388.6
C-H: CCOC(=O)N[CH]CO + [H]; 392.1
C-O: [CH2]CNC(=O)OCC + [OH]; 403.9
C-N: CCOC([NH])=O + [CH2]CO; 410.1
C-H: C[CH]OC(=O)NCCO + [H]; 411.0
C-O: CC[O] + O=[C]NCCO; 418.8
C-N: CCO[C]=O + [NH]CCO; 423.8
C-H: [CH2]COC(=O)NCCO + [H]; 430.4
O-H: CCOC(=O)NCC[O] + [H]; 442.9
N-H: CCOC(=O)[N]CCO + [H]; 449.3

## CCOC(=O)NCCl

C-Cl: [CH2]NC(=O)OCC + [Cl]; 331.1
C-C: [CH3] + [CH2]OC(=O)NCCl; 379.7
C-O: [CH2]C + [O]C(=O)NCCl; 382.0
C-N: CCOC([NH])=O + [CH2]Cl; 399.5
C-H: CCOC(=O)N[CH]Cl + [H]; 404.9
C-H: C[CH]OC(=O)NCCl + [H]; 410.7
C-N: CCO[C]=O + [NH]CCl; 424.2
C-O: CC[O] + O=[C]NCCl; 424.4
C-H: [CH2]COC(=O)NCCl + [H]; 430.6
N-H: CCOC(=O)[N]CCl + [H]; 460.7

## CCOC(=O)NCF

C-C: [CH3] + [CH2]OC(=O)NCF; 379.4
C-O: [CH2]C + [O]C(=O)NCF; 380.7
C-H: C[CH]OC(=O)NCF + [H]; 415.6
C-H: CCOC(=O)N[CH]F + [H]; 417.4
C-O: CC[O] + O=[C]NCF; 423.0
C-N: CCO[C]=O + [NH]CF; 423.4
C-N: CCOC([NH])=O + [CH2]F; 426.6
C-H: [CH2]COC(=O)NCF + [H]; 435.0
C-F: [CH2]NC(=O)OCC + [F]; 462.1
N-H: CCOC(=O)[N]CF + [H]; 466.4

## CNC(=O)OCBr

C-Br: [CH2]OC(=O)NC + [Br]; 277.3
C-O: CNC([O])=O + [CH2]Br; 355.8
C-H: [CH2]NC(=O)OCBr + [H]; 385.9
C-O: CN[C]=O + [O]CBr; 394.1
C-N: [CH3] + [NH]C(=O)OCBr; 395.6
C-H: CNC(=O)O[CH]Br + [H]; 406.4
C-N: C[NH] + O=[C]OCBr; 423.6
N-H: C[N]C(=O)OCBr + [H]; 443.7